## Computed geometry (isolated molecules, Å, at the energy minimum)

### CC(=O)CC(=O)/N=C\Cl, C5H6ClNO2

Rotational constants (GHz): 1.705, 1.218, 0.976

15
CC(=O)CC(=O)/N=C\Cl
C 0.85 -0.17 -1.11
N 1.09 -1.56 -0.96
O -0.09 -0.21 2.02
C 0.18 -2.39 -0.80
H 1.99 0.20 0.67
Cl -1.52 -2.02 -0.69
C -1.23 1.44 0.73
H -2.09 1.20 1.35
C -0.08 0.54 1.08
H -1.48 1.35 -0.33
C 1.13 0.62 0.15
O 0.51 0.31 -2.15
H -0.94 2.48 0.90
H 0.37 -3.45 -0.71
H 1.31 1.65 -0.15

### CC(=O)CC(=O)/N=C\N, C5H8N2O2

Rotational constants (GHz): 4.238, 0.833, 0.786

17
CC(=O)CC(=O)/N=C\N
H 1.01 3.00 0.56
N -0.21 -3.01 0.81
H 0.07 1.87 1.53
N 0.66 -1.53 -0.82
H 1.27 1.02 -1.11
C -0.56 2.01 -0.50
C 0.51 -2.69 -0.26
H 1.03 -3.52 -0.72
H -0.26 -3.96 1.12
C -0.00 2.63 0.75
O -1.55 2.43 -1.05
C 0.20 0.82 -1.07
H -0.71 -2.27 1.28
O -0.68 -0.45 0.75
H -0.64 3.44 1.08
C 0.00 -0.44 -0.27
H -0.14 0.64 -2.09

### CC(=O)CC(=O)/N=C/NC(C)=O, C7H10N2O3

Rotational constants (GHz): 1.791, 0.410, 0.380

22
CC(=O)CC(=O)/N=C/NC(C)=O
N 0.39 -1.58 -1.80
H 0.86 0.80 -3.17
O 1.55 -2.18 -3.62
H 0.04 1.72 4.28
H -0.60 0.05 -3.80
C 0.48 -0.05 -3.74
H 1.09 0.33 4.04
C 0.78 1.29 3.61
C -1.08 0.19 2.22
H 0.91 -0.04 -4.74
O -2.43 0.44 0.27
H 0.68 -2.45 -1.38
O 0.62 1.54 1.24
N -0.66 -1.04 0.17
C -0.36 -0.74 -1.04
H 1.63 1.95 3.52
C -1.49 -0.09 0.80
H -0.67 0.19 -1.50
H -1.89 0.71 2.74
C 0.87 -1.35 -3.09
H -0.88 -0.75 2.75
C 0.17 1.06 2.25

### CC(=O)CC(=O)/N=C/OC(F)(F)F, C6H6F3NO3

Rotational constants (GHz): 1.475, 0.412, 0.370

19
CC(=O)CC(=O)/N=C/OC(F)(F)F
C 0.04 1.58 0.66
F -1.37 -4.46 -0.28
C -1.25 -1.09 -0.92
O -1.30 -2.44 -1.02
H -0.15 2.63 0.83
C 2.53 1.93 0.14
O 1.02 0.95 -1.42
H -1.26 -0.64 -1.91
O -2.15 1.56 -0.31
H 2.45 2.97 0.48
H 2.86 1.34 0.99
C -1.29 -3.20 0.12
H 0.32 1.11 1.61
C -1.21 0.94 0.11
H 3.25 1.86 -0.66
F -0.18 -3.05 0.81
F -2.32 -2.94 0.90
C 1.19 1.43 -0.32
N -1.19 -0.47 0.18

### CC(=O)CC(=O)/N=C\[SiH3], C5H9NO2Si

Rotational constants (GHz): 2.007, 1.016, 0.807

18
CC(=O)CC(=O)/N=C\[SiH3]
H -2.94 1.30 0.27
N 0.56 0.89 1.56
H 1.07 -2.77 -1.79
Si -1.73 2.13 0.32
C 1.46 -0.54 -0.19
C 0.17 -1.20 -0.65
H 1.93 -1.15 0.58
O -0.87 -0.58 -0.68
H 2.14 -0.48 -1.04
H -1.01 1.41 2.68
H -0.67 -2.97 -1.46
H 0.53 -3.24 -0.18
C -0.61 1.40 1.66
H -1.08 2.26 -0.99
H -2.10 3.47 0.84
C 1.23 0.86 0.33
O 1.66 1.85 -0.21
C 0.27 -2.64 -1.05

### CC(=O)C/C=N/C(=O)CC(=O)O, C7H9NO4

Rotational constants (GHz): 1.365, 0.562, 0.433

21
CC(=O)C/C=N/C(=O)CC(=O)O
C 1.95 -1.61 0.88
C -1.77 1.60 0.39
H 1.00 0.19 1.50
C 0.21 -1.23 -0.84
O 2.14 -2.65 1.46
H 2.27 -0.40 2.61
O -1.41 0.74 1.15
C -1.50 0.09 -1.58
H 1.81 -2.60 -0.99
C -1.95 1.44 -1.09
H -1.95 2.87 1.75
N -0.12 -0.14 -1.42
H -3.01 1.58 -1.33
O -2.24 -0.69 -2.13
O -2.07 2.85 0.79
H 2.68 0.39 1.06
H -0.55 -1.91 -0.45
H -1.38 2.23 -1.60
C 1.98 -0.27 1.57
H 2.27 -0.88 -1.13
C 1.63 -1.60 -0.61